**Electron affinities of radicals (calculated, isolated molecules, 298.15 K, ±0.4 kcal/mol)**

| radical | anion | electron affinity (kcal/mol) |
| --- | --- | --- |
| C#C[CH]S(=O)(=O)O | C#C[CH-]S(=O)(=O)O | 59.4 |
| O=P(O)(O)OC=C[S] | O=P(O)(O)OC=C[S-] | 72.7 |
| [O]P(=O)(O)OC=CS | O=P([O-])(O)OC=CS | 94.3 |
| [C]#CCS(=O)(=O)O | [C-]#CCS(=O)(=O)O | 94.5 |
| C#CCS([O])(=O)=O | C#CCS(=O)(=O)[O-] | 109.4 |